Enthalpies of homolysis (calculated, isolated molecules, 298.15 K, some bonds left out, from a machine-learned potential, ±0.6 kcal/mol)

**CC(=O)NC1CC(S(C)(=O)=O)CCC1C=O**

bond: radicals formed, enthalpy of homolysis (kcal/mol)
- C-C: [CH3] (methyl radical) + CS(=O)(=O)C1CCC(C=O)C(N[C]=O)C1, 88.7
- C-N: C[C]=O (acetyl radical) + CS(=O)(=O)C1CCC(C=O)C([NH])C1, 98.2
- C-N: CC([NH])=O + CS(=O)(=O)C1C[CH]C(C=O)CC1, 97.5
- C-S: CC(=O)NC1C[CH]CCC1C=O + C[S](=O)=O, 71.9
- C-S: CC(=O)NC1CC([S](=O)=O)CCC1C=O + [CH3] (methyl radical), 72.8
- C-C: CC(=O)NC1[CH]CCC(S(C)(=O)=O)C1 + [CH]=O (formyl radical), 83.3
- C-H: [CH2]C(=O)NC1CC(S(C)(=O)=O)CCC1C=O + [H] (hydrogen atom), 99.6
- N-H: CC(=O)[N]C1CC(S(C)(=O)=O)CCC1C=O + [H] (hydrogen atom), 108.1
- C-H: CC(=O)N[C]1CC(S(C)(=O)=O)CCC1C=O + [H] (hydrogen atom), 93.0
- C-H: CC(=O)NC1[CH]C(S(C)(=O)=O)CCC1C=O + [H] (hydrogen atom), 99.0
- C-H: CC(=O)NC1C[C](S(C)(=O)=O)CCC1C=O + [H] (hydrogen atom), 98.0
- C-H: [CH2]S(=O)(=O)C1CCC(C=O)C(NC(C)=O)C1 + [H] (hydrogen atom), 104.4
- C-H: CC(=O)NC1CC(S(C)(=O)=O)[CH]CC1C=O + [H] (hydrogen atom), 98.2
- C-H: CC(=O)NC1CC(S(C)(=O)=O)C[CH]C1C=O + [H] (hydrogen atom), 100.0
- C-H: CC(=O)NC1CC(S(C)(=O)=O)CC[C]1C=O + [H] (hydrogen atom), 86.6
- C-H: CC(=O)NC1CC(S(C)(=O)=O)CCC1[C]=O + [H] (hydrogen atom), 91.0

**CC(=O)NC1CCC(C(=O)O)C(S(C)(=O)=O)C1**

- C-C: [CH3] (methyl radical) + CS(=O)(=O)C1CC(N[C]=O)CCC1C(=O)O, 88.8
- C-N: C[C]=O (acetyl radical) + CS(=O)(=O)C1CC([NH])CCC1C(=O)O, 97.7
- C-N: CC([NH])=O + CS(=O)(=O)C1C[CH]CCC1C(=O)O, 96.5
- C-C: CC(=O)NC1CC[CH]C(S(C)(=O)=O)C1 + O=[C]O, 91.1
- C-O: CC(=O)NC1CCC([C]=O)C(S(C)(=O)=O)C1 + [OH] (hydroxyl radical), 111.1
- C-S: CC(=O)NC1C[CH]C(C(=O)O)CC1 + C[S](=O)=O, 72.0
- C-S: CC(=O)NC1CCC(C(=O)O)C([S](=O)=O)C1 + [CH3] (methyl radical), 71.2
- C-H: [CH2]C(=O)NC1CCC(C(=O)O)C(S(C)(=O)=O)C1 + [H] (hydrogen atom), 98.5
- N-H: CC(=O)[N]C1CCC(C(=O)O)C(S(C)(=O)=O)C1 + [H] (hydrogen atom), 107.9
- C-H: CC(=O)N[C]1CCC(C(=O)O)C(S(C)(=O)=O)C1 + [H] (hydrogen atom), 95.2
- C-H: CC(=O)NC1[CH]CC(C(=O)O)C(S(C)(=O)=O)C1 + [H] (hydrogen atom), 100.7
- C-H: CC(=O)NC1C[CH]C(C(=O)O)C(S(C)(=O)=O)C1 + [H] (hydrogen atom), 100.2
- C-H: CC(=O)NC1CC[C](C(=O)O)C(S(C)(=O)=O)C1 + [H] (hydrogen atom), 92.2
- O-H: CC(=O)NC1CCC(C([O])=O)C(S(C)(=O)=O)C1 + [H] (hydrogen atom), 111.5
- C-H: CC(=O)NC1CCC(C(=O)O)[C](S(C)(=O)=O)C1 + [H] (hydrogen atom), 98.4
- C-H: [CH2]S(=O)(=O)C1CC(NC(C)=O)CCC1C(=O)O + [H] (hydrogen atom), 104.7
- C-H: CC(=O)NC1[CH]C(S(C)(=O)=O)C(C(=O)O)CC1 + [H] (hydrogen atom), 100.1

**CC(=O)NC1CCC(C2CC2)CC1N**

- C-C: [CH3] (methyl radical) + NC1CC(C2CC2)CCC1N[C]=O, 87.9
- C-N: C[C]=O (acetyl radical) + [NH]C1CCC(C2CC2)CC1N, 97.1
- C-N: CC([NH])=O + NC1[CH]CCC(C2CC2)C1, 98.3
- C-C: CC(=O)NC1CC[CH]CC1N + [CH]1CC1, 97.8
- C-N: CC(=O)NC1[CH]CC(C2CC2)CC1 + [NH2] (amino radical), 88.1
- C-H: [CH2]C(=O)NC1CCC(C2CC2)CC1N + [H] (hydrogen atom), 98.2
- N-H: CC(=O)[N]C1CCC(C2CC2)CC1N + [H] (hydrogen atom), 106.7
- C-H: CC(=O)NC1[CH]CC(C2CC2)CC1N + [H] (hydrogen atom), 99.9
- C-H: CC(=O)NC1C[CH]C(C2CC2)CC1N + [H] (hydrogen atom), 99.4
- C-H: CC(=O)NC1CC[C](C2CC2)CC1N + [H] (hydrogen atom), 95.4
- C-H: CC(=O)NC1CCC([C]2CC2)CC1N + [H] (hydrogen atom), 106.6
- C-H: CC(=O)NC1CCC(C2[CH]C2)CC1N + [H] (hydrogen atom), 108.9
- C-H: CC(=O)NC1CCC(C2CC2)[CH]C1N + [H] (hydrogen atom), 99.5
- C-H: CC(=O)NC1CCC(C2CC2)C[C]1N + [H] (hydrogen atom), 92.3
- N-H: CC(=O)NC1CCC(C2CC2)CC1[NH] + [H] (hydrogen atom), 100.5

**CC(=O)NC1CCC(C=O)CC1CN**

- C-C: [CH3] (methyl radical) + NCC1CC(C=O)CCC1N[C]=O, 88.4
- C-N: C[C]=O (acetyl radical) + [NH]C1CCC(C=O)CC1CN, 99.5
- C-N: CC([NH])=O + NCC1[CH]CCC(C=O)C1, 98.8
- C-C: CC(=O)NC1CC[CH]CC1CN + [CH]=O (formyl radical), 83.3
- C-C: CC(=O)NC1[CH]CC(C=O)CC1 + [CH2]N, 84.7
- C-N: [CH2]C1CC(C=O)CCC1NC(C)=O + [NH2] (amino radical), 88.1
- C-H: [CH2]C(=O)NC1CCC(C=O)CC1CN + [H] (hydrogen atom), 98.5
- N-H: CC(=O)[N]C1CCC(C=O)CC1CN + [H] (hydrogen atom), 108.0
- C-H: CC(=O)N[C]1CCC(C=O)CC1CN + [H] (hydrogen atom), 93.6
- C-H: CC(=O)NC1[CH]CC(C=O)CC1CN + [H] (hydrogen atom), 100.4
- C-H: CC(=O)NC1C[CH]C(C=O)CC1CN + [H] (hydrogen atom), 99.9
- C-H: CC(=O)NC1CC[C](C=O)CC1CN + [H] (hydrogen atom), 86.2
- C-H: CC(=O)NC1CCC([C]=O)CC1CN + [H] (hydrogen atom), 89.8
- C-H: CC(=O)NC1CCC(C=O)[CH]C1CN + [H] (hydrogen atom), 100.0
- C-H: CC(=O)NC1CCC(C=O)C[C]1CN + [H] (hydrogen atom), 97.7
- C-H: CC(=O)NC1CCC(C=O)CC1[CH]N + [H] (hydrogen atom), 92.6
- N-H: CC(=O)NC1CCC(C=O)CC1C[NH] + [H] (hydrogen atom), 99.8

**CC(=O)NC1CCC(CN)C(C2CC2)C1**

- C-C: [CH3] (methyl radical) + NCC1CCC(N[C]=O)CC1C1CC1, 87.8
- C-N: C[C]=O (acetyl radical) + [NH]C1CCC(CN)C(C2CC2)C1, 96.9
- C-N: CC([NH])=O + NCC1CC[CH]CC1C1CC1, 96.9
- C-C: CC(=O)NC1CC[CH]C(C2CC2)C1 + [CH2]N, 81.5
- C-N: [CH2]C1CCC(NC(C)=O)CC1C1CC1 + [NH2] (amino radical), 85.8
- C-C: CC(=O)NC1C[CH]C(CN)CC1 + [CH]1CC1, 98.1
- C-H: [CH2]C(=O)NC1CCC(CN)C(C2CC2)C1 + [H] (hydrogen atom), 98.3
- N-H: CC(=O)[N]C1CCC(CN)C(C2CC2)C1 + [H] (hydrogen atom), 107.3
- C-H: CC(=O)N[C]1CCC(CN)C(C2CC2)C1 + [H] (hydrogen atom), 95.2
- C-H: CC(=O)NC1[CH]CC(CN)C(C2CC2)C1 + [H] (hydrogen atom), 99.8
- C-H: CC(=O)NC1C[CH]C(CN)C(C2CC2)C1 + [H] (hydrogen atom), 98.6
- C-H: CC(=O)NC1CC[C](CN)C(C2CC2)C1 + [H] (hydrogen atom), 98.1
- C-H: CC(=O)NC1CCC([CH]N)C(C2CC2)C1 + [H] (hydrogen atom), 92.3
- N-H: CC(=O)NC1CCC(C[NH])C(C2CC2)C1 + [H] (hydrogen atom), 99.0
- C-H: CC(=O)NC1CCC(CN)[C](C2CC2)C1 + [H] (hydrogen atom), 98.3
- C-H: CC(=O)NC1CCC(CN)C([C]2CC2)C1 + [H] (hydrogen atom), 106.3
- C-H: CC(=O)NC1CCC(CN)C(C2[CH]C2)C1 + [H] (hydrogen atom), 108.6
- C-H: CC(=O)NC1[CH]C(C2CC2)C(CN)CC1 + [H] (hydrogen atom), 99.5

**CC(=O)NC1CCC(CN)C(F)C1**

- C-C: [CH3] (methyl radical) + NCC1CCC(N[C]=O)CC1F, 88.7
- C-N: C[C]=O (acetyl radical) + [NH]C1CCC(CN)C(F)C1, 97.7
- C-N: CC([NH])=O + NCC1CC[CH]CC1F, 96.8
- C-C: CC(=O)NC1CC[CH]C(F)C1 + [CH2]N, 83.5
- C-N: [CH2]C1CCC(NC(C)=O)CC1F + [NH2] (amino radical), 86.7
- C-F: CC(=O)NC1C[CH]C(CN)CC1 + [F] (fluorine atom), 115.7
- C-H: [CH2]C(=O)NC1CCC(CN)C(F)C1 + [H] (hydrogen atom), 99.6
- N-H: CC(=O)[N]C1CCC(CN)C(F)C1 + [H] (hydrogen atom), 107.8
- C-H: CC(=O)N[C]1CCC(CN)C(F)C1 + [H] (hydrogen atom), 95.9
- C-H: CC(=O)NC1[CH]CC(CN)C(F)C1 + [H] (hydrogen atom), 100.4
- C-H: CC(=O)NC1C[CH]C(CN)C(F)C1 + [H] (hydrogen atom), 100.3
- C-H: CC(=O)NC1CC[C](CN)C(F)C1 + [H] (hydrogen atom), 97.7
- C-H: CC(=O)NC1CCC([CH]N)C(F)C1 + [H] (hydrogen atom), 91.8
- N-H: CC(=O)NC1CCC(C[NH])C(F)C1 + [H] (hydrogen atom), 99.8
- C-H: CC(=O)NC1CCC(CN)[C](F)C1 + [H] (hydrogen atom), 99.2
- C-H: CC(=O)NC1[CH]C(F)C(CN)CC1 + [H] (hydrogen atom), 101.1

**CC(=O)NC1CCC(CN)CC1N(C)C**

- C-C: [CH3] (methyl radical) + CN(C)C1CC(CN)CCC1N[C]=O, 87.8
- C-N: C[C]=O (acetyl radical) + CN(C)C1CC(CN)CCC1[NH], 97.6
- C-N: CC([NH])=O + CN(C)C1[CH]CCC(CN)C1, 99.0
- C-C: CC(=O)NC1CC[CH]CC1N(C)C + [CH2]N, 81.8
- C-N: [CH2]C1CCC(NC(C)=O)C(N(C)C)C1 + [NH2] (amino radical), 86.1
- C-N: CC(=O)NC1[CH]CC(CN)CC1 + C[N]C, 81.2
- C-N: C[N]C1CC(CN)CCC1NC(C)=O + [CH3] (methyl radical), 77.4
- C-H: [CH2]C(=O)NC1CCC(CN)CC1N(C)C + [H] (hydrogen atom), 98.2
- N-H: CC(=O)[N]C1CCC(CN)CC1N(C)C + [H] (hydrogen atom), 106.8
- C-H: CC(=O)N[C]1CCC(CN)CC1N(C)C + [H] (hydrogen atom), 93.4
- C-H: CC(=O)NC1[CH]CC(CN)CC1N(C)C + [H] (hydrogen atom), 100.8
- C-H: CC(=O)NC1C[CH]C(CN)CC1N(C)C + [H] (hydrogen atom), 99.3
- C-H: CC(=O)NC1CC[C](CN)CC1N(C)C + [H] (hydrogen atom), 97.5
- C-H: CC(=O)NC1CCC([CH]N)CC1N(C)C + [H] (hydrogen atom), 92.7
- N-H: CC(=O)NC1CCC(C[NH])CC1N(C)C + [H] (hydrogen atom), 99.1
- C-H: CC(=O)NC1CCC(CN)[CH]C1N(C)C + [H] (hydrogen atom), 99.6
- C-H: CC(=O)NC1CCC(CN)C[C]1N(C)C + [H] (hydrogen atom), 94.1
- C-H: [CH2]N(C)C1CC(CN)CCC1NC(C)=O + [H] (hydrogen atom), 92.4

**CC(=O)NC1CCC(CO)CC1N**

- C-C: [CH3] (methyl radical) + NC1CC(CO)CCC1N[C]=O, 88.1
- C-N: C[C]=O (acetyl radical) + [NH]C1CCC(CO)CC1N, 97.1
- C-N: CC([NH])=O + NC1[CH]CCC(CO)C1, 98.0
- C-C: CC(=O)NC1CC[CH]CC1N + [CH2]O, 85.6
- C-O: [CH2]C1CCC(NC(C)=O)C(N)C1 + [OH] (hydroxyl radical), 94.8
- C-N: CC(=O)NC1[CH]CC(CO)CC1 + [NH2] (amino radical), 88.2
- C-H: [CH2]C(=O)NC1CCC(CO)CC1N + [H] (hydrogen atom), 98.5
- N-H: CC(=O)[N]C1CCC(CO)CC1N + [H] (hydrogen atom), 107.7
- C-H: CC(=O)N[C]1CCC(CO)CC1N + [H] (hydrogen atom), 93.9
- C-H: CC(=O)NC1[CH]CC(CO)CC1N + [H] (hydrogen atom), 99.8
- C-H: CC(=O)NC1C[CH]C(CO)CC1N + [H] (hydrogen atom), 99.4
- C-H: CC(=O)NC1CC[C](CO)CC1N + [H] (hydrogen atom), 97.5
- C-H: CC(=O)NC1CCC([CH]O)CC1N + [H] (hydrogen atom), 95.4
- O-H: CC(=O)NC1CCC(C[O])CC1N + [H] (hydrogen atom), 106.1
- C-H: CC(=O)NC1CCC(CO)[CH]C1N + [H] (hydrogen atom), 99.5
- C-H: CC(=O)NC1CCC(CO)C[C]1N + [H] (hydrogen atom), 93.1
- N-H: CC(=O)NC1CCC(CO)CC1[NH] + [H] (hydrogen atom), 100.0